## Reaction enthalpies from bond strengths, calculated (gas phase, 298.15 K, bond dissociation enthalpies in kcal/mol, from a machine-learned potential, ±0.5 kcal/mol)

C=CCP(C)(C)=O + F (hydrogen fluoride) -> CP(C)(=O)CF + C=C (ethylene): ΔH 19.2 kcal/mol
  broken: C-C in C=CCP(C)(C)=O 101.2, F-H in F (hydrogen fluoride) 136.3
  formed: C-F in CP(C)(=O)CF 107.8, C-H in C=C (ethylene) 110.5

NC(=O)CN=CCBr + C (methane) -> CCC=NCC(N)=O + Br (hydrogen bromide): ΔH -3.3 kcal/mol
  broken: C-Br in NC(=O)CN=CCBr 58.1, C-H in C (methane) 104.7
  formed: C-C in CCC=NCC(N)=O 78.9, Br-H in Br (hydrogen bromide) 87.2

C=CCC(=O)CC + OO (hydrogen peroxide) -> C=CCO (allyl alcohol) + CCC(=O)O (propionic acid): ΔH -69.9 kcal/mol
  broken: C-C in C=CCC(=O)CC 68.6, O-O in OO (hydrogen peroxide) 50.1
  formed: C-O in C=CCO (allyl alcohol) 79.2, C-O in CCC(=O)O (propionic acid) 109.4